Geometry (calculated, gas phase, Å, at the energy minimum)

23
C10H9ClN2O
C 1.3787 -0.2289 -0.2830
N -1.1333 1.2902 -1.2538
H -1.7319 1.3254 0.7263
H 0.0924 -2.4878 2.5797
H 1.7339 0.3999 -1.0892
C -0.4201 -1.4296 0.7766
Cl -3.7191 1.3920 -0.5168
C 0.0375 -0.6187 -0.2578
C 2.6833 -1.9070 2.7663
H 3.2902 -0.3555 0.6885
N 3.4117 -2.2649 3.5926
H -1.4583 -1.7344 0.7990
C 2.2505 -0.6475 0.7080
C 1.7819 -1.4651 1.7413
C -0.8952 -0.1438 -1.3396
C -0.6479 2.1269 -2.2205
O 0.0704 1.7805 -3.1300
H -1.9063 2.8601 -0.1664
C 0.4449 -1.8567 1.7771
H -0.4661 -0.3239 -2.3230
H -0.9680 3.1679 -2.0716
C -1.9750 1.7797 -0.2293
H -1.8541 -0.6589 -1.2743
SMILES: N#Cc1ccc(CN(C=O)CCl)cc1

26
C10H12N2OSi
C 0.5092 2.6179 -1.3099
C 0.9665 -1.9242 2.5544
C 1.1843 0.0659 1.2197
H -1.0087 -2.7503 2.7005
O 1.1306 2.9172 -2.3096
C 1.5595 -2.9360 3.3806
H 0.3604 3.3109 -0.4678
C -0.1847 0.0454 0.9534
H -1.8376 0.8350 -0.1446
H 0.1463 -0.5913 -1.6294
C 1.7625 -0.9097 2.0160
N 2.0382 -3.7513 4.0492
C -0.8160 1.1278 0.1089
H -1.5511 1.6753 -3.9689
H 2.8219 -0.8947 2.2254
C -0.9672 -0.9748 1.4869
H 1.8013 0.8455 0.7931
H -1.3432 -0.7225 -4.2445
H -0.8772 2.0539 0.6833
Si -1.4652 0.3810 -3.2732
C 0.0289 0.3768 -2.1199
H -2.0275 -1.0043 1.2732
H 0.9324 0.5709 -2.6977
C -0.4016 -1.9582 2.2877
H -2.6915 0.1830 -2.4711
N -0.0705 1.4109 -1.0955
SMILES: N#Cc1ccc(CN(C=O)C[SiH3])cc1

21
C6H10N2O3
N 0.3953 2.4490 -0.0024
O -2.0546 -2.0537 1.0820
O 1.1201 1.1577 -2.5097
H 1.6834 -0.4760 0.8390
H -0.0445 3.2541 0.4037
C -1.4205 -1.0291 0.3251
H -0.4054 -1.3667 2.2466
C -0.2691 -1.4864 -0.5295
H 0.3130 -2.2259 0.0226
C 0.7287 1.4211 0.8067
O 0.5147 1.3955 2.0051
H 2.3130 0.6291 -0.4072
C 0.5405 0.1390 -2.1655
N 0.5857 -0.3806 -0.9209
H 0.6500 2.4292 -0.9782
C -1.3235 -1.0351 1.7802
C 1.4146 0.2606 0.0873
H -1.9244 -0.3441 2.3539
H -2.0989 -0.3239 -0.1456
H -0.6437 -1.9623 -1.4361
H -0.0744 -0.4515 -2.8571
SMILES: NC(=O)CN(C=O)C[C@@H]1CO1

16
C4H7ClN2O2
O -1.5909 -1.2402 -1.6248
C 0.8802 1.2703 0.7231
Cl 2.2207 -1.9900 1.3507
H 2.5846 -0.3097 -0.2585
H -1.2034 -0.0645 1.3219
C 1.7111 -0.8906 0.0162
N 0.6514 -0.0287 0.4002
H -0.6388 -1.6304 0.6878
H 1.4042 -1.5335 -0.8018
N -1.9010 0.9182 -0.9827
H -2.3000 1.1617 -1.8711
H -1.6159 1.6403 -0.3405
H 1.9427 1.5434 0.6886
C -0.6999 -0.5634 0.4964
C -1.4476 -0.3450 -0.8138
O 0.0026 2.0620 1.0083
SMILES: NC(=O)CN(C=O)CCl

23
C8H10N2O3
C 2.7206 0.8575 -2.0816
H 0.3437 -0.7276 2.1698
H 0.4032 -1.3303 0.4913
C 0.6642 0.4664 -1.4581
H 2.9697 -0.8859 -3.3521
O -0.7042 1.3850 2.8410
H -3.1296 -1.5049 2.6295
H -0.8683 1.8046 -0.8462
C 2.3585 -0.2944 -2.6950
C -1.5204 -1.5126 1.3942
C -0.1897 -0.7898 1.2237
H -0.7782 2.5324 1.1625
H 0.3835 -1.3833 -2.5554
C -0.6458 1.5490 1.6322
O -1.9292 -2.3100 0.5695
O 1.7011 1.3397 -1.3217
C -0.5704 0.7674 -0.6919
N -2.1929 -1.1624 2.5149
N -0.4091 0.5634 0.7411
H -1.3706 0.1246 -1.0617
C 1.0107 -0.5522 -2.2839
H 3.6214 1.4420 -2.0827
H -1.8680 -0.3787 3.0604
SMILES: NC(=O)CN(C=O)Cc1ccco1

17
C4H9BrN2O
C 0.2927 0.6983 0.7032
C 1.2107 -1.5183 0.2733
N 0.7239 -0.3425 -0.2246
H -1.9931 -0.4346 -0.4839
Br 2.5074 1.0296 -1.9728
N -2.0152 0.4866 -0.0664
C 0.8732 -0.0360 -1.5911
H 0.9866 -0.9362 -2.1837
H 0.0594 0.5819 -1.9480
H -2.9767 0.6506 0.1972
O 1.2071 -1.8106 1.4477
H 0.9427 0.6667 1.5760
C -1.1551 0.5134 1.1184
H -1.2365 -0.3832 1.7378
H -1.4394 1.3677 1.7320
H 1.5938 -2.1865 -0.5118
H 0.4186 1.6534 0.1966
SMILES: NCCN(C=O)CBr